## Bonds broken and formed, calculated (gas phase, 298.15 K, bond dissociation enthalpies in kcal/mol, ±0.5 kcal/mol)

C=CCN(C)C=C + O -> C=CCN(C)C=CO + [H][H]: ΔH 18.5 kcal/mol
  broken: C-H in C=CCN(C)C=C 112.8, O-H in O 118.6
  formed: C-O in C=CCN(C)C=CO 108.8, H-H in [H][H] 104.1